Computed isomers of C7H12O2S (gas phase, 298.15 K, from a machine-learned potential, ±1.9 kJ/mol)

| isomer | enthalpy above the lowest of these (kJ/mol) |
| --- | --- |
| O=C(O)[C@@H]1CCCC[C@H]1S | 0.0 |
| CC(C)[C@@H]1C[C@@H](S)C(=O)O1 | 46.4 |
| COC(=O)[C@@H]1CCCSC1 | 57.3 |
| CC[C@@H]1C(=O)OC[C@H]1SC | 68.7 |
| CSC(=O)C(=O)C(C)(C)C | 85.6 |
| O[C@@H]1CSC[C@@H]2OCC[C@H]12 | 116.9 |
| C=C(C)CC(=O)OCSC | 132.6 |
| CS[C@@H]1CCC[C@@H](C=O)O1 | 144.1 |
| CS(=O)(=O)C/C=C\C1CC1 | 250.1 |
| C=C[C@@H](OC/C=C/O)SC | 264.1 |
| C[S@@](=O)/C=C/[C@@H](O)C1CC1 | 314.2 |
| CO/C=C(\C1CC1)[S@@](C)=O | 350.6 |